# Proton affinities (computed, gas phase, 298.15 K, machine-learned potential, ±2 kJ/mol)

## C=COCC=Cc1ccc(OC)cc1

ion formed: atom; proton affinity (kJ/mol)
- C=C[OH+]CC=Cc1ccc(OC)cc1: O; 821
- C=COCC=Cc1ccc([OH+]C)cc1: O; 792

## N#CC1C=CCCC1[SiH3]

- [NH+]#CC1C=CCCC1[SiH3]: N; 816

## O=C(NCO)NCCl

- OCNC(=[OH+])NCCl: O; 879

## C#CCC1CC1S

- C#CCC1CC1[SH2+]: S; 804

## CC(CC(=O)O)C1CC1

- CC(CC(O)=[OH+])C1CC1: O; 842

## CC(C)(C)CC=S

- CC(C)(C)CC=[SH+]: S; 834

## C=CC(NC=CB(O)O)C(=O)OC

- C=CC([NH2+]C=CB(O)O)C(=O)OC: N; 934
- C=CC(NC=CB(O)O)C(=[OH+])OC: O; 861
- C=CC(NC=CB(O)[OH2+])C(=O)OC: O; 821
- C=CC(NC=CB(O)O)C(=O)[OH+]C: O; 815

## FC(F)C1CC2OCCCC2CN1

- FC(F)C1CC2OCCCC2C[NH2+]1: N; 933
- FC(F)C1CC2[OH+]CCCC2CN1: O; 831

## O=[N+]([O-])CN=CCCl

- O=[N+]([O-])C[NH+]=CCCl: N; 859